**Computed conformers (gas phase, atoms numbered as in the SMILES, hydrogens last, machine-learned potential, ±0.004 eV)**

O=C(O)[C@@H]1CNC[C@H]2OCC[C@@H](C(=O)c3nnsn3)[C@H]21

conformer: shape | ΔE (eV)
- 1: O1-C2-O3-H21 1°; O1-C2-C4-C5 127°; C11-C12-C13-O14 24°; C12-C13-C15-N16 4° | 0.000
- 2: O1-C2-O3-H21 1°; O1-C2-C4-C5 104°; C11-C12-C13-O14 21°; C12-C13-C15-N16 -169° | 0.003
- 3: O1-C2-O3-H21 -3°; O1-C2-C4-C5 -43°; C11-C12-C13-O14 27°; C12-C13-C15-N16 -168° | 0.111
- 4: O1-C2-O3-H21 -1°; O1-C2-C4-C5 19°; C11-C12-C13-O14 15°; C12-C13-C15-N16 -173° | 0.125
- 5: O1-C2-O3-H21 170°; O1-C2-C4-C5 62°; C11-C12-C13-O14 22°; C12-C13-C15-N16 -175° | 0.205

O=C(O)[C@@H]1CNCC[C@@H]2CCCC[C@]21NCc1cnccn1

- 1: O1-C2-O3-H23 179°; O1-C2-C4-C5 -76°; C13-C14-N15-C16 -56°; C14-N15-C16-C17 -166°; N15-C16-C17-C18 -117°; hydrogen bond O3-H···N15 1.67 Å; hydrogen bond N15-H···N6 2.08 Å | 0.000
- 2: O1-C2-O3-H23 179°; O1-C2-C4-C5 -75°; C13-C14-N15-C16 -59°; C14-N15-C16-C17 91°; N15-C16-C17-C18 47°; hydrogen bond O3-H···N15 1.67 Å; hydrogen bond N15-H···N6 2.05 Å | 0.051
- 3: O1-C2-O3-H23 1°; O1-C2-C4-C5 53°; C13-C14-N15-C16 52°; C14-N15-C16-C17 165°; N15-C16-C17-C18 147°; C8 on C9 equatorial; N15 on C14 axial; C4 on C14 equatorial; hydrogen bond N15-H···N22 2.19 Å | 0.098
- 4: O1-C2-O3-H23 0°; O1-C2-C4-C5 62°; C13-C14-N15-C16 -169°; C14-N15-C16-C17 106°; N15-C16-C17-C18 40°; C8 on C9 equatorial; N15 on C14 axial; C4 on C14 equatorial | 0.140
- 5: O1-C2-O3-H23 179°; O1-C2-C4-C5 -75°; C13-C14-N15-C16 -54°; C14-N15-C16-C17 -110°; N15-C16-C17-C18 136°; hydrogen bond O3-H···N15 1.66 Å; hydrogen bond N15-H···N6 2.13 Å | 0.146

O=C(O)[C@@H]1CNCCC[C@@H]1C(F)(F)F

- 1: O1-C2-O3-H15 177°; O1-C2-C4-C5 -141°; C9-C10-C11-F12 -176°; hydrogen bond O3-H···N6 1.80 Å | 0.000
- 2: O1-C2-O3-H15 -2°; O1-C2-C4-C5 118°; C9-C10-C11-F12 169° | 0.002
- 3: O1-C2-O3-H15 1°; O1-C2-C4-C5 61°; C9-C10-C11-F12 179°; hydrogen bond N6-H···O1 2.14 Å | 0.008
- 4: O1-C2-O3-H15 -1°; O1-C2-C4-C5 113°; C9-C10-C11-F12 61° | 0.076
- 5: O1-C2-O3-H15 0°; O1-C2-C4-C5 -62°; C9-C10-C11-F12 169° | 0.082

O=C(O)[C@@H]1CNc2scnc21

- 1: O1-C2-O3-H12 172°; O1-C2-C4-C5 -29°; hydrogen bond O3-H···N10 2.07 Å | 0.000
- 2: O1-C2-O3-H12 174°; O1-C2-C4-C5 -27°; hydrogen bond O3-H···N10 2.09 Å | 0.026
- 3: O1-C2-O3-H12 2°; O1-C2-C4-C5 8° | 0.046
- 4: O1-C2-O3-H12 0°; O1-C2-C4-C5 104° | 0.074